## Calculated bond dissociation enthalpies (isolated molecules, 298.15 K, some bonds left out, from a machine-learned potential, ±0.5 kcal/mol)

### COCNCC(N)=O

| bond | radicals formed | bond dissociation enthalpy (kcal/mol) |
| --- | --- | --- |
| C-N | COC[NH] + [CH2]C(N)=O | 82.5 |
| C-C | [CH2]NCOC + N[C]=O | 82.6 |
| C-O | C[O] + [CH2]NCC(N)=O | 83.3 |
| C-N | [CH2]OC + [NH]CC(N)=O | 83.5 |
| C-O | [CH3] + NC(=O)CNC[O] | 83.7 |
| C-H | COCN[CH]C(N)=O + [H] | 87.2 |
| C-H | CO[CH]NCC(N)=O + [H] | 94.9 |
| N-H | COC[N]CC(N)=O + [H] | 96.0 |
| C-H | [CH2]OCNCC(N)=O + [H] | 96.6 |
| C-N | COCNC[C]=O + [NH2] | 99.4 |
| N-H | COCNCC([NH])=O + [H] | 114.1 |

### CCC(C)(OC)OC

| bond | radicals formed | bond dissociation enthalpy (kcal/mol) |
| --- | --- | --- |
| C-O | CCC(C)([O])OC + [CH3] | 83.0 |
| C-C | [CH2]C + CO[C](C)OC | 86.8 |
| C-C | CC[C](OC)OC + [CH3] | 88.2 |
| C-O | CC[C](C)OC + C[O] | 90.0 |
| C-C | [CH3] + [CH2]C(C)(OC)OC | 90.7 |
| C-H | [CH2]OC(C)(CC)OC + [H] | 96.0 |
| C-H | C[CH]C(C)(OC)OC + [H] | 99.2 |
| C-H | [CH2]CC(C)(OC)OC + [H] | 100.7 |
| C-H | [CH2]C(CC)(OC)OC + [H] | 102.7 |

### C=CC1SC1OC(=O)c1ccc(C(C)CC#N)nn1

| bond | radicals formed | bond dissociation enthalpy (kcal/mol) |
| --- | --- | --- |
| C-C | C=CC1SC1OC(=O)c1ccc([CH]C)nn1 + [CH2]C#N | 70.7 |
| C-C | C=CC1SC1OC(=O)c1ccc([CH]CC#N)nn1 + [CH3] | 79.8 |
| C-H | C=CC1SC1OC(=O)c1ccc([C](C)CC#N)nn1 + [H] | 88.0 |
| C-O | C=CC1[CH]S1 + CC(CC#N)c1ccc(C([O])=O)nn1 | 90.2 |
| C-H | C=C[C]1SC1OC(=O)c1ccc(C(C)CC#N)nn1 + [H] | 91.9 |
| C-H | C=CC1SC1OC(=O)c1ccc(C(C)[CH]C#N)nn1 + [H] | 94.4 |
| C-H | C=CC1S[C]1OC(=O)c1ccc(C(C)CC#N)nn1 + [H] | 101.3 |
| C-C | C=CC1SC1OC(=O)c1cc[c]nn1 + C[CH]CC#N | 102.1 |
| C-H | [CH2]C(CC#N)c1ccc(C(=O)OC2SC2C=C)nn1 + [H] | 102.5 |
| C-C | [CH]=C + CC(CC#N)c1ccc(C(=O)OC2[CH]S2)nn1 | 102.7 |
| C-C | C=CC1SC1O[C]=O + CC(CC#N)c1cc[c]nn1 | 102.7 |
| C-H | C=[C]C1SC1OC(=O)c1ccc(C(C)CC#N)nn1 + [H] | 107.1 |
| C-H | C=CC1SC1OC(=O)c1c[c]c(C(C)CC#N)nn1 + [H] | 112.0 |
| C-H | [CH]=CC1SC1OC(=O)c1ccc(C(C)CC#N)nn1 + [H] | 112.0 |
| C-H | C=CC1SC1OC(=O)c1[c]cc(C(C)CC#N)nn1 + [H] | 114.1 |
| C-C | [CH2]C(C)c1ccc(C(=O)OC2SC2C=C)nn1 + [C]#N | 122.2 |

### CCc1ncccc1C(N)=O

| bond | radicals formed | bond dissociation enthalpy (kcal/mol) |
| --- | --- | --- |
| C-C | [CH3] + [CH2]c1ncccc1C(N)=O | 79.3 |
| C-H | C[CH]c1ncccc1C(N)=O + [H] | 88.2 |
| C-C | [CH2]C + NC(=O)c1[c]nccc1 | 94.6 |
| C-N | CCc1ncccc1[C]=O + [NH2] | 97.1 |
| C-C | CCc1[c]cccn1 + N[C]=O | 98.5 |
| C-H | [CH2]Cc1ncccc1C(N)=O + [H] | 101.9 |
| C-H | CCc1n[c]ccc1C(N)=O + [H] | 106.9 |
| N-H | CCc1ncccc1C([NH])=O + [H] | 110.6 |
| C-H | CCc1ncc[c]c1C(N)=O + [H] | 110.7 |
| C-H | CCc1nc[c]cc1C(N)=O + [H] | 113.6 |

### c1ccc(CCCC2CCCC(NC3CCCCC3)C2)nc1

| bond | radicals formed | bond dissociation enthalpy (kcal/mol) |
| --- | --- | --- |
| C-C | [CH2]c1ccccn1 + [CH2]CC1CCCC(NC2CCCCC2)C1 | 78.9 |
| C-N | [CH]1CCCC(CCCc2ccccn2)C1 + [NH]C1CCCCC1 | 82.8 |
| C-N | [NH]C1CCCC(CCCc2ccccn2)C1 + [CH]1CCCCC1 | 83.1 |
| C-C | [CH2]CCc1ccccn1 + [CH]1CCCC(NC2CCCCC2)C1 | 88.2 |
| C-H | [CH](CCC1CCCC(NC2CCCCC2)C1)c1ccccn1 + [H] | 89.0 |
| C-H | c1ccc(CCCC2CCCC(N[C]3CCCCC3)C2)nc1 + [H] | 89.7 |
| C-C | [CH2]Cc1ccccn1 + [CH2]C1CCCC(NC2CCCCC2)C1 | 89.9 |
| C-H | c1ccc(CCCC2CCC[C](NC3CCCCC3)C2)nc1 + [H] | 91.5 |
| N-H | c1ccc(CCCC2CCCC([N]C3CCCCC3)C2)nc1 + [H] | 93.5 |
| C-H | [CH](Cc1ccccn1)CC1CCCC(NC2CCCCC2)C1 + [H] | 96.7 |
| C-H | c1ccc(CCC[C]2CCCC(NC3CCCCC3)C2)nc1 + [H] | 96.9 |
| C-H | [CH](CCc1ccccn1)C1CCCC(NC2CCCCC2)C1 + [H] | 97.3 |
| C-H | [CH]1CC(CCCc2ccccn2)CC(NC2CCCCC2)C1 + [H] | 98.6 |
| C-H | [CH]1CCCC(NC2CCCC(CCCc3ccccn3)C2)C1 + [H] | 98.8 |
| C-H | [CH]1CCC(NC2CCCCC2)CC1CCCc1ccccn1 + [H] | 99.0 |
| C-H | [CH]1CCC(NC2CCCC(CCCc3ccccn3)C2)CC1 + [H] | 99.0 |
| C-H | [CH]1CCCCC1NC1CCCC(CCCc2ccccn2)C1 + [H] | 99.4 |
| C-H | [CH]1C(CCCc2ccccn2)CCCC1NC1CCCCC1 + [H] | 99.5 |
| C-C | [c]1ccccn1 + [CH2]CCC1CCCC(NC2CCCCC2)C1 | 99.8 |
| C-H | [CH]1CCC(CCCc2ccccn2)CC1NC1CCCCC1 + [H] | 100.2 |
| C-H | [c]1cccc(CCCC2CCCC(NC3CCCCC3)C2)n1 + [H] | 106.7 |
| C-H | [c]1ccnc(CCCC2CCCC(NC3CCCCC3)C2)c1 + [H] | 111.7 |
| C-H | [c]1cccnc1CCCC1CCCC(NC2CCCCC2)C1 + [H] | 112.5 |
| C-H | [c]1ccc(CCCC2CCCC(NC3CCCCC3)C2)nc1 + [H] | 113.4 |

### CSCNC(=O)OCF

| bond | radicals formed | bond dissociation enthalpy (kcal/mol) |
| --- | --- | --- |
| C-S | C[S] + [CH2]NC(=O)OCF | 68.0 |
| C-S | [CH3] + O=C(NC[S])OCF | 75.3 |
| C-N | [CH2]SC + [NH]C(=O)OCF | 90.7 |
| C-H | CS[CH]NC(=O)OCF + [H] | 92.3 |
| C-O | CSCN[C]=O + [O]CF | 94.8 |
| C-O | CSCNC([O])=O + [CH2]F | 95.0 |
| C-H | [CH2]SCNC(=O)OCF + [H] | 96.7 |
| C-H | CSCNC(=O)O[CH]F + [H] | 101.9 |
| C-N | CSC[NH] + O=[C]OCF | 102.9 |
| N-H | CSC[N]C(=O)OCF + [H] | 109.1 |
| C-F | [CH2]OC(=O)NCSC + [F] | 115.6 |

### C=CC(SC=CC(C)(C)C)C(C)(C)C

| bond | radicals formed | bond dissociation enthalpy (kcal/mol) |
| --- | --- | --- |
| C-S | C=C[CH]C(C)(C)C + CC(C)(C)C=C[S] | 52.1 |
| C-C | C=C[CH]SC=CC(C)(C)C + C[C](C)C | 68.1 |
| C-C | C=CC(SC=C[C](C)C)C(C)(C)C + [CH3] | 70.8 |
| C-H | C=C[C](SC=CC(C)(C)C)C(C)(C)C + [H] | 83.1 |
| C-S | C=CC([S])C(C)(C)C + [CH]=CC(C)(C)C | 86.0 |
| C-C | C=CC(SC=CC(C)(C)C)[C](C)C + [CH3] | 86.2 |
| C-C | [CH]=C + CC(C)(C)[CH]SC=CC(C)(C)C | 93.6 |
| C-C | [CH]=CSC(C=C)C(C)(C)C + C[C](C)C | 98.1 |
| C-H | [CH2]C(C)(C)C=CSC(C=C)C(C)(C)C + [H] | 102.1 |
| C-H | [CH2]C(C)(C)C(C=C)SC=CC(C)(C)C + [H] | 102.2 |
| C-H | C=CC(S[C]=CC(C)(C)C)C(C)(C)C + [H] | 102.2 |
| C-H | C=[C]C(SC=CC(C)(C)C)C(C)(C)C + [H] | 106.8 |
| C-H | C=CC(SC=[C]C(C)(C)C)C(C)(C)C + [H] | 108.1 |
| C-H | [CH]=CC(SC=CC(C)(C)C)C(C)(C)C + [H] | 111.3 |

### CC(O)C(O)S

| bond | radicals formed | bond dissociation enthalpy (kcal/mol) |
| --- | --- | --- |
| C-S | CC(O)[CH]O + [SH] | 74.5 |
| C-C | C[CH]O + O[CH]S | 83.3 |
| C-C | [CH3] + O[CH]C(O)S | 86.8 |
| S-H | CC(O)C(O)[S] + [H] | 89.0 |
| C-O | CC(O)[CH]S + [OH] | 92.2 |
| C-H | C[C](O)C(O)S + [H] | 92.5 |
| C-H | CC(O)[C](O)S + [H] | 94.2 |
| C-O | C[CH]C(O)S + [OH] | 97.7 |
| C-H | [CH2]C(O)C(O)S + [H] | 103.1 |
| O-H | CC(O)C([O])S + [H] | 103.7 |
| O-H | CC([O])C(O)S + [H] | 108.4 |